# Isomers (computed, isolated molecules, 298.15 K)

## C8H15NO (±0.2 kcal/mol)

{"isomer": "C1COCN[C@H]2CC[C@@H]2C1", "delta_h_relative_to_the_lowest_isomer_listed_kcal_per_mol": 0.0}
{"isomer": "C1COCN[C@H]2CC[C@H]2C1", "delta_h_relative_to_the_lowest_isomer_listed_kcal_per_mol": 0.4}

## C18H24N2O2S2 (±0.3 kcal/mol)

{"isomer": "C[C@H](c1c[nH]c2c3c(ccc12)CCC3)[C@H]1CCC[C@H](S(N)(=O)=O)S1", "delta_h_relative_to_the_lowest_isomer_listed_kcal_per_mol": 0.0}
{"isomer": "C[C@H](c1c[nH]c2c3c(ccc12)CCC3)[C@@H]1CCC[C@@H](S(N)(=O)=O)S1", "delta_h_relative_to_the_lowest_isomer_listed_kcal_per_mol": 2.0}
{"isomer": "C[C@H](c1c[nH]c2c3c(ccc12)CCC3)[C@@H]1CCC[C@H](S(N)(=O)=O)S1", "delta_h_relative_to_the_lowest_isomer_listed_kcal_per_mol": 2.7}
{"isomer": "C[C@H](c1c[nH]c2c3c(ccc12)CCC3)[C@H]1CCC[C@@H](S(N)(=O)=O)S1", "delta_h_relative_to_the_lowest_isomer_listed_kcal_per_mol": 2.8}

## C5H7NO2S (±0.19 kcal/mol)

{"isomer": "C/C(=C\\C#N)S(C)(=O)=O", "delta_h_relative_to_the_lowest_isomer_listed_kcal_per_mol": 0.0}
{"isomer": "C/C(=C/C#N)S(C)(=O)=O", "delta_h_relative_to_the_lowest_isomer_listed_kcal_per_mol": 3.9}

## C9H13NS (±0.5 kcal/mol)

{"isomer": "CC(C)(C)c1cccc(S)n1", "delta_h_relative_to_the_lowest_isomer_listed_kcal_per_mol": 0.0}
{"isomer": "CC(C)(C)c1cccnc1S", "delta_h_relative_to_the_lowest_isomer_listed_kcal_per_mol": 6.1}
{"isomer": "CSc1ccc(C2CCC2)[nH]1", "delta_h_relative_to_the_lowest_isomer_listed_kcal_per_mol": 28.7}
{"isomer": "C=C[C@H](S/C=C/C#N)C(C)C", "delta_h_relative_to_the_lowest_isomer_listed_kcal_per_mol": 36.8}
{"isomer": "C#CC/C=C\\S[C@H](C=C)CN", "delta_h_relative_to_the_lowest_isomer_listed_kcal_per_mol": 78.5}